Calculated reaction energies (gas phase, 298.15 K, ±3 kJ/mol)

| reaction | type | heat of reaction (kJ/mol) |
| --- | --- | --- |
| CNc1nc(Cl)cc(C(=O)O)c1Cl + hydrogen bromide, Br -> CNc1nc(Cl)cc(C(=O)O)c1Br + hydrogen chloride, Cl | reverse of the exchange of bromine for chlorine | -5.1 |
| CNC(=O)c1cc(Cl)nc(NC)c1Br + water, O -> CNc1nc(Cl)cc(C(=O)O)c1Br + methylamine, CN | reverse of the condensation of the acid with methylamine | 36.5 |
| O=C(O)c1cc(Cl)nc(NCCl)c1Br + hydrogen chloride, Cl -> CNc1nc(Cl)cc(C(=O)O)c1Br + chlorine, ClCl | reverse of the chlorination of a saturated carbon | 125.2 |
| CNc1nc(Cl)c(Cl)c(C(=O)O)c1Br + hydrogen chloride, Cl -> CNc1nc(Cl)cc(C(=O)O)c1Br + chlorine, ClCl | reverse of the chlorination of the aromatic ring | 100.6 |
| CN(C)c1cc(OC(=O)CCl)[nH]n1 + hydrogen chloride, Cl -> CC(=O)Oc1cc(N(C)C)n[nH]1 + chlorine, ClCl | reverse of the chlorination of a saturated carbon | 92.2 |
| CC(=O)Oc1[nH]nc(N(C)C)c1Cl + hydrogen chloride, Cl -> CC(=O)Oc1cc(N(C)C)n[nH]1 + chlorine, ClCl | reverse of the chlorination of the aromatic ring | 102.7 |
| CC(=O)Oc1cc(N(C)CCl)n[nH]1 + hydrogen chloride, Cl -> CC(=O)Oc1cc(N(C)C)n[nH]1 + chlorine, ClCl | reverse of the chlorination of a saturated carbon | 140.1 |
| CC(=O)Oc1[nH]nc(N(C)C)c1[N+](=O)[O-] + water, O -> CC(=O)Oc1cc(N(C)C)n[nH]1 + nitric acid, O[N+](=O)[O-] | reverse of the nitration of the aromatic ring with nitric acid | 102.9 |
| CC(=O)Nc1nnc([N+](=O)[O-])s1 + water, O -> CC(=O)Nc1nncs1 + nitric acid, O[N+](=O)[O-] | reverse of the nitration of the aromatic ring with nitric acid | 90.1 |
| O=C(CCl)Nc1nncs1 + hydrogen chloride, Cl -> CC(=O)Nc1nncs1 + chlorine, ClCl | reverse of the chlorination of a saturated carbon | 106.5 |
| ethane, CC + O=CNc1nncs1 -> CC(=O)Nc1nncs1 + methane, C | reverse of the exchange of groups with methane | -40.9 |
| CC(=O)Nc1nnc(Cl)s1 + hydrogen chloride, Cl -> CC(=O)Nc1nncs1 + chlorine, ClCl | reverse of the chlorination of the aromatic ring | 108.3 |